Geometry (calculated, isolated molecules, Å, at the energy minimum):

30
C14H13NO2
C 2.471 4.728 1.218
N 2.780 5.743 1.682
H 0.388 2.213 -2.001
H -0.506 -3.468 0.815
C 2.091 3.472 0.638
C 0.348 -1.291 -0.612
C 1.339 3.452 -0.536
H 0.181 -2.138 -1.263
C -2.539 -3.589 -0.763
C -1.108 -2.574 0.991
H 1.932 0.420 -2.664
O -0.131 -0.476 1.576
C 1.005 -0.242 -1.141
H -2.771 -0.501 0.034
C 1.357 1.036 -0.484
H 2.389 0.139 1.167
H -1.846 -4.414 -0.857
C -3.270 -1.444 0.262
H -4.131 -1.548 -0.394
C 2.478 2.277 1.250
H 3.061 2.307 2.158
H -3.619 -1.372 1.293
C -0.256 -1.342 0.728
C 0.983 2.234 -1.097
H -1.397 -2.539 2.042
H 1.037 4.381 -0.998
C 2.107 1.066 0.691
C -2.327 -2.599 0.106
H -3.418 -3.600 -1.394
O 1.372 -0.330 -2.447

Structure: C=C(C)CC(=O)/C=C(/O)c1ccc(C#N)cc1

29
C13H14O2
H 3.716 3.275 -2.361
H -1.504 -1.563 3.382
C -2.102 -3.052 0.602
C 0.987 0.566 -2.012
C 1.513 0.864 -3.261
H -0.354 -2.492 2.412
H -1.298 -3.770 0.691
H 0.017 -0.941 0.022
H -3.748 -0.841 2.237
C 2.499 1.838 -3.390
C -1.074 -1.671 2.386
H 2.906 2.070 -4.364
C 0.198 -0.188 0.770
C 0.902 0.942 0.462
H 1.147 0.343 -4.134
H -2.846 0.034 1.013
O -0.117 0.422 3.017
H -3.981 -1.233 0.526
C 1.443 1.241 -0.876
H 0.751 1.537 2.219
C 2.425 2.224 -1.013
C -3.245 -0.948 1.274
H 2.769 2.749 -0.135
C -0.305 -0.395 2.103
C -2.143 -1.960 1.368
O 1.162 1.868 1.374
H 0.206 -0.176 -1.925
C 2.953 2.516 -2.265
H -2.878 -3.257 -0.123

Structure: C=C(C)CC(=O)/C=C(\O)c1ccccc1

19
C7H10O2
H -0.803 1.688 -0.211
C 0.052 -0.324 -2.485
H 2.085 -0.739 -0.034
H -0.643 -0.840 -3.134
H -0.051 0.890 3.039
O -0.802 1.530 3.112
C 1.285 -0.068 -0.348
C -0.481 1.376 0.769
C 0.611 0.436 0.910
H 0.529 0.567 -2.870
O 0.992 0.046 2.020
H -0.883 -1.774 0.213
C -0.324 -2.010 -0.695
C 0.317 -0.778 -1.259
H -1.005 -2.464 -1.410
H 1.723 0.785 -0.868
H -1.926 2.565 1.800
C -1.109 1.858 1.868
H 0.434 -2.744 -0.417

Structure: C=C(C)CC(=O)/C=C\O

20
C8H9NO2
H 0.906 0.310 -3.102
O 1.301 0.330 -0.468
H 2.552 -1.081 3.780
H 0.802 -1.517 4.200
H -1.779 -0.421 0.440
C -0.713 -0.344 0.627
O -1.100 -1.227 2.778
C -0.715 0.579 -1.703
C 0.191 1.080 -2.821
C 0.090 0.189 -0.475
H 0.771 1.936 -2.482
H 1.838 -0.316 1.560
N -1.222 1.758 -4.918
C 1.513 -1.126 3.489
H -1.994 -1.230 2.427
C 1.134 -0.705 2.277
H -1.299 -0.282 -2.034
H -1.437 1.347 -1.417
C -0.586 1.463 -3.999
C -0.255 -0.743 1.840

Structure: C=C/C(O)=C\C(=O)CCC#N

24
C9H12O3
C -0.176 1.594 0.751
C 0.451 -2.832 -2.441
H 0.620 -3.148 -1.411
O 0.301 -0.717 0.387
C 0.942 0.781 -1.346
H 1.899 -0.207 -3.003
H -1.032 3.452 1.964
C 1.393 -0.470 -2.070
O -0.859 -0.863 -2.728
C -0.774 1.571 1.967
H -0.067 2.556 0.261
H -0.406 -3.353 -2.854
C 0.212 -1.349 -2.438
O -1.214 2.712 2.549
H 1.772 1.474 -1.189
H -1.777 -0.473 4.532
H 2.097 -1.038 -1.464
C -1.614 0.432 3.966
C 0.335 0.442 0.003
C -1.015 0.381 2.772
H -0.679 -0.547 2.338
H 1.351 -3.072 -3.008
H -1.950 1.365 4.393
H 0.190 1.309 -1.934

Structure: C=C/C(O)=C\C(=O)CCC(C)=O